A distorted molecule, computed positions (Å) and forces (eV/Å, ±0.009). Atoms in the order of the SMILES, hydrogens last

C#CCc1ccc(CO)o1:

Energy above the relaxed shape: 5.00 eV

C1: at (1.85, 3.56, -1.10); force (-0.62, -2.04, 2.15)
C2: at (1.16, 2.49, -1.01); force (4.95, 6.92, -0.11)
C3: at (0.41, 1.44, -1.43); force (-7.31, -1.12, 3.07)
C4: at (0.20, 0.33, -0.24); force (-0.54, 7.53, -10.03)
C5: at (0.88, 0.40, 0.82); force (1.16, -2.45, 4.37)
C6: at (0.36, -0.86, 1.44); force (4.87, 3.50, 2.54)
C7: at (-0.45, -1.31, 0.57); force (-4.85, -4.13, 0.25)
C8: at (-1.26, -2.48, 0.70); force (0.29, -0.79, -7.97)
O9: at (-2.59, -2.35, 0.77); force (-4.25, 4.49, -2.46)
O10: at (-0.76, -0.56, -0.52); force (2.31, -0.08, 1.69)
H11: at (2.55, 4.36, -0.68); force (-1.59, -1.67, -1.17)
H12: at (0.57, 1.22, -2.42); force (0.71, -1.58, -2.26)
H13: at (-0.84, 2.04, -1.59); force (3.15, -1.84, 0.54)
H14: at (1.66, 1.05, 1.18); force (-0.24, 0.00, -0.38)
H15: at (0.87, -1.24, 2.31); force (-0.83, -0.64, 0.12)
H16: at (-1.04, -3.08, 1.42); force (2.15, -3.60, 4.44)
H17: at (-1.05, -3.05, -0.39); force (-0.04, 0.66, 2.43)
H18: at (-2.84, -1.55, 0.07); force (0.66, -3.16, 2.79)